Calculated bond dissociation enthalpies (gas phase, 298.15 K, ±0.02 eV)

**CC(C)c1ccnnc1**

bond	radicals formed	bond dissociation enthalpy (eV)
C-H	CC(C)c1[c]cnnc1 + hydrogen atom ([H])	4.799
C-H	CC(C)c1c[c]nnc1 + hydrogen atom ([H])	4.709
C-H	CC(C)c1[c]nncc1 + hydrogen atom ([H])	4.656
C-H	[CH2]C(C)c1ccnnc1 + hydrogen atom ([H])	4.415
C-C	isopropyl radical (C[CH]C) + [c]1ccnnc1	4.360
C-H	C[C](C)c1ccnnc1 + hydrogen atom ([H])	3.744
C-C	methyl radical ([CH3]) + C[CH]c1ccnnc1	3.344

**CC(C)c1ccns1**

bond	radicals formed	bond dissociation enthalpy (eV)
C-H	CC(C)c1[c]cns1 + hydrogen atom ([H])	5.032
C-H	CC(C)c1c[c]ns1 + hydrogen atom ([H])	4.785
C-C	isopropyl radical (C[CH]C) + [c]1ccns1	4.594
C-H	[CH2]C(C)c1ccns1 + hydrogen atom ([H])	4.421
C-H	C[C](C)c1ccns1 + hydrogen atom ([H])	3.624
C-C	methyl radical ([CH3]) + C[CH]c1ccns1	3.259

**CC(C)c1cn[nH]c1**

bond	radicals formed	bond dissociation enthalpy (eV)
C-H	CC(C)c1[c][nH]nc1 + hydrogen atom ([H])	5.174
C-H	CC(C)c1[c]n[nH]c1 + hydrogen atom ([H])	5.062
C-C	isopropyl radical (C[CH]C) + [c]1cn[nH]c1	4.677
N-H	CC(C)C1=C[N]N=C1 + hydrogen atom ([H])	4.597
C-H	[CH2]C(C)c1cn[nH]c1 + hydrogen atom ([H])	4.416
C-H	C[C](C)c1cn[nH]c1 + hydrogen atom ([H])	3.792
C-C	methyl radical ([CH3]) + C[CH]c1cn[nH]c1	3.405

**CC(C)c1cncnn1**

bond	radicals formed	bond dissociation enthalpy (eV)
C-H	CC(C)c1cn[c]nn1 + hydrogen atom ([H])	4.791
C-H	CC(C)c1[c]ncnn1 + hydrogen atom ([H])	4.518
C-H	[CH2]C(C)c1cncnn1 + hydrogen atom ([H])	4.455
C-C	isopropyl radical (C[CH]C) + [c]1cncnn1	4.344
C-H	C[C](C)c1cncnn1 + hydrogen atom ([H])	3.768
C-C	methyl radical ([CH3]) + C[CH]c1cncnn1	3.354

**CC(C)c1cnn(C)n1**

bond	radicals formed	bond dissociation enthalpy (eV)
C-H	CC(C)c1[c]nn(C)n1 + hydrogen atom ([H])	5.171
C-C	isopropyl radical (C[CH]C) + Cn1n[c]cn1	4.730
C-H	[CH2]C(C)c1cnn(C)n1 + hydrogen atom ([H])	4.419
C-N	CC(C)C1=N[N]N=C1 + methyl radical ([CH3])	4.135
C-H	[CH2]n1ncc(C(C)C)n1 + hydrogen atom ([H])	4.081
C-H	C[C](C)c1cnn(C)n1 + hydrogen atom ([H])	3.786
C-C	methyl radical ([CH3]) + C[CH]c1cnn(C)n1	3.407